Computed effects of one substituent (isolated molecules, 298.15 K, from a machine-learned potential, ±0.02 eV)

**Bond dissociation enthalpy**

substituent	molecule	product	bond dissociation enthalpy (eV)
dimethylamino	CN(C)c1cccc(C(F)(F)F)c1	CN(C)c1[c]ccc(C(F)(F)F)c1 + [H]	4.837
tert-butyl	CC(C)(C)c1cccc(C(F)(F)F)c1	CC(C)(C)c1[c]ccc(C(F)(F)F)c1 + [H]	4.843
isopropenyl	C=C(C)c1cccc(C(F)(F)F)c1	C=C(C)c1[c]ccc(C(F)(F)F)c1 + [H]	4.860
acetyl	CC(=O)c1cccc(C(F)(F)F)c1	CC(=O)c1[c]ccc(C(F)(F)F)c1 + [H]	4.884
methyl	Cc1cccc(C(F)(F)F)c1	Cc1[c]ccc(C(F)(F)F)c1 + [H]	4.893
phenyl	FC(F)(F)c1cccc(-c2ccccc2)c1	FC(F)(F)c1cc[c]c(-c2ccccc2)c1 + [H]	4.897
2-hydroxyethyl	OCCc1cccc(C(F)(F)F)c1	OCCc1[c]ccc(C(F)(F)F)c1 + [H]	4.902
H	trifluoromethylbenzene, FC(F)(F)c1ccccc1	FC(F)(F)c1cc[c]cc1 + [H]	4.904
benzyl	FC(F)(F)c1cccc(Cc2ccccc2)c1	FC(F)(F)c1cc[c]c(Cc2ccccc2)c1 + [H]	4.906
allyl	C=CCc1cccc(C(F)(F)F)c1	C=CCc1[c]ccc(C(F)(F)F)c1 + [H]	4.907
mercapto	FC(F)(F)c1cccc(S)c1	FC(F)(F)c1cc[c]c(S)c1 + [H]	4.913
amino	Nc1cccc(C(F)(F)F)c1	Nc1[c]ccc(C(F)(F)F)c1 + [H]	4.925
hydroxy	Oc1cccc(C(F)(F)F)c1	Oc1[c]ccc(C(F)(F)F)c1 + [H]	4.936
trifluoromethyl	FC(F)(F)c1cccc(C(F)(F)F)c1	FC(F)(F)c1[c]ccc(C(F)(F)F)c1 + [H]	4.971
acetoxy	CC(=O)Oc1cccc(C(F)(F)F)c1	CC(=O)Oc1[c]ccc(C(F)(F)F)c1 + [H]	4.992
fluoro	Fc1cccc(C(F)(F)F)c1	Fc1[c]ccc(C(F)(F)F)c1 + [H]	5.015
nitro	O=[N+]([O-])c1cccc(C(F)(F)F)c1	O=[N+]([O-])c1[c]ccc(C(F)(F)F)c1 + [H]	5.032

substituent	molecule	product	bond dissociation enthalpy (eV)
carboxy	O=C(O)N1CC(S)CC1=O	O=C(O)N1CC(S)[CH]C1=O + [H]	4.061
acetyl	CC(=O)N1CC(S)CC1=O	CC(=O)N1CC(S)[CH]C1=O + [H]	4.064
vinyl	C=CN1CC(S)CC1=O	C=CN1CC(S)[CH]C1=O + [H]	4.065
hydroxy	O=C1CC(S)CN1O	O=C1[CH]C(S)CN1O + [H]	4.066
carbamoyl	NC(=O)N1CC(S)CC1=O	NC(=O)N1CC(S)[CH]C1=O + [H]	4.067
nitro	O=C1CC(S)CN1[N+](=O)[O-]	O=C1[CH]C(S)CN1[N+](=O)[O-] + [H]	4.067
methoxycarbonyl	COC(=O)N1CC(S)CC1=O	COC(=O)N1CC(S)[CH]C1=O + [H]	4.070
phenyl	O=C1CC(S)CN1c1ccccc1	O=C1[CH]C(S)CN1c1ccccc1 + [H]	4.071
ethynyl	C#CN1CC(S)CC1=O	C#CN1CC(S)[CH]C1=O + [H]	4.076
trifluoromethyl	O=C1CC(S)CN1C(F)(F)F	O=C1[CH]C(S)CN1C(F)(F)F + [H]	4.079
methoxy	CON1CC(S)CC1=O	CON1CC(S)[CH]C1=O + [H]	4.079
cyano	N#CN1CC(S)CC1=O	N#CN1CC(S)[CH]C1=O + [H]	4.080
acetoxy	CC(=O)ON1CC(S)CC1=O	CC(=O)ON1CC(S)[CH]C1=O + [H]	4.080
acetamido	CC(=O)NN1CC(S)CC1=O	CC(=O)NN1CC(S)[CH]C1=O + [H]	4.081
amino	NN1CC(S)CC1=O	NN1CC(S)[CH]C1=O + [H]	4.083
tert-butyl	CC(C)(C)N1CC(S)CC1=O	CC(C)(C)N1CC(S)[CH]C1=O + [H]	4.086
formyl	O=CN1CC(S)CC1=O	O=CN1CC(S)[CH]C1=O + [H]	4.089
dimethylamino	CN(C)N1CC(S)CC1=O	CN(C)N1CC(S)[CH]C1=O + [H]	4.093
cyclopropyl	O=C1CC(S)CN1C1CC1	O=C1[CH]C(S)CN1C1CC1 + [H]	4.095
chloro	O=C1CC(S)CN1Cl	O=C1[CH]C(S)CN1Cl + [H]	4.096
methyl	CN1CC(S)CC1=O	CN1CC(S)[CH]C1=O + [H]	4.097
ethyl	CCN1CC(S)CC1=O	CCN1CC(S)[CH]C1=O + [H]	4.099
isopropyl	CC(C)N1CC(S)CC1=O	CC(C)N1CC(S)[CH]C1=O + [H]	4.100
aminomethyl	NCN1CC(S)CC1=O	NCN1CC(S)[CH]C1=O + [H]	4.100
benzyl	O=C1CC(S)CN1Cc1ccccc1	O=C1[CH]C(S)CN1Cc1ccccc1 + [H]	4.101
bromo	O=C1CC(S)CN1Br	O=C1[CH]C(S)CN1Br + [H]	4.102
fluoro	O=C1CC(S)CN1F	O=C1[CH]C(S)CN1F + [H]	4.105
methylsulfonyl	CS(=O)(=O)N1CC(S)CC1=O	CS(=O)(=O)N1CC(S)[CH]C1=O + [H]	4.112
hydroxymethyl	O=C1CC(S)CN1CO	O=C1[CH]C(S)CN1CO + [H]	4.122
methylthio	CSN1CC(S)CC1=O	CSN1CC(S)[CH]C1=O + [H]	4.124
mercapto	O=C1CC(S)CN1S	O=C1[CH]C(S)CN1S + [H]	4.124
H	O=C1CC(S)CN1	O=C1[CH]C(S)CN1 + [H]	4.152

**Deprotonation enthalpy**

substituent	molecule	product	deprotonation enthalpy (eV)
nitro	O=C(NCc1ccccc1)NC[N+](=O)[O-]	O=C(N[CH-][N+](=O)[O-])NCc1ccccc1	14.821
formyl	O=CCNC(=O)NCc1ccccc1	O=C[CH-]NC(=O)NCc1ccccc1	14.909
acetyl	CC(=O)CNC(=O)NCc1ccccc1	CC(=O)[CH-]NC(=O)NCc1ccccc1	15.039
carboxy	O=C(O)CNC(=O)NCc1ccccc1	O=C(O)[CH-]NC(=O)NCc1ccccc1	15.255
cyano	N#CCNC(=O)NCc1ccccc1	N#C[CH-]NC(=O)NCc1ccccc1	15.326
methoxycarbonyl	COC(=O)CNC(=O)NCc1ccccc1	COC(=O)[CH-]NC(=O)NCc1ccccc1	15.399
carbamoyl	NC(=O)CNC(=O)NCc1ccccc1	NC(=O)[CH-]NC(=O)NCc1ccccc1	15.591
methylsulfonyl	CS(=O)(=O)CNC(=O)NCc1ccccc1	CS(=O)(=O)[CH-]NC(=O)NCc1ccccc1	15.747